**Calculated conformers (isolated molecules, atoms numbered as in the SMILES, hydrogens last, ±0.4 kJ/mol)**

**C=C(CO/C=C\C(=O)OC)N(C)C**

| conformer | shape | energy above the lowest (kJ/mol) |
| --- | --- | --- |
| 1 | C1-C2-C3-O4 -109°; C2-C3-O4-C5 70°; C3-O4-C5-C6 -165°; C5-C6-C7-O8 4°; C6-C7-O9-C10 -180° | 0.0 |
| 2 | C1-C2-C3-O4 108°; C2-C3-O4-C5 -70°; C3-O4-C5-C6 171°; C5-C6-C7-O8 177°; C6-C7-O9-C10 180° | 3.1 |
| 3 | C1-C2-C3-O4 -106°; C2-C3-O4-C5 167°; C3-O4-C5-C6 169°; C5-C6-C7-O8 -6°; C6-C7-O9-C10 180° | 5.8 |

**CC(=O)O/N=C/OC(F)(F)F**

| conformer | shape | energy above the lowest (kJ/mol) |
| --- | --- | --- |
| 1 | C1-C2-O4-N5 0°; C2-O4-N5-C6 179°; N5-C6-O7-C8 0°; C6-O7-C8-F9 61° | 0.0 |
| 2 | C1-C2-O4-N5 -180°; C2-O4-N5-C6 -179°; N5-C6-O7-C8 0°; C6-O7-C8-F9 62° | 0.8 |
| 3 | C1-C2-O4-N5 0°; C2-O4-N5-C6 180°; N5-C6-O7-C8 179°; C6-O7-C8-F9 60° | 1.1 |
| 4 | C1-C2-O4-N5 -180°; C2-O4-N5-C6 179°; N5-C6-O7-C8 -179°; C6-O7-C8-F9 60° | 1.6 |
| 5 | C1-C2-O4-N5 -174°; C2-O4-N5-C6 -168°; N5-C6-O7-C8 -177°; C6-O7-C8-F9 60° | 1.8 |